**Proton affinities, computed (gas phase, 298.15 K, ±2 kJ/mol)**

c1ccc(-c2c[nH]c(C3CC3)n2)cc1

ion formed                        atom  proton affinity (kJ/mol)
c1ccc(-c2c[nH]c(C3CC3)[nH+]2)cc1  N     980.7

CNC(=O)c1cccc(CN)c1

ion formed                atom  proton affinity (kJ/mol)
CNC(=[OH+])c1cccc(CN)c1   O     927.0
CNC(=O)c1cccc(C[NH3+])c1  N     925.3

[O-][O+]=Cc1ccccc1

ion formed            atom  proton affinity (kJ/mol)
[O-][OH+2]=Cc1ccccc1  O     669.8

Sc1cnccc1C1CC1

ion formed           atom  proton affinity (kJ/mol)
Sc1c[nH+]ccc1C1CC1   N     951.1
[SH2+]c1cnccc1C1CC1  S     786.2